Vibrations (computed, isolated molecules, harmonic):

C#CN1c2ncccc2CC[C@@](Br)(OCC)[C@H]1[P@](C)CC(=O)OC, C17H22BrN2O3P

Frequencies (harmonic, cm-1): 22, 36, 37, 52, 56, 65, 79, 96, 109, 112, 114, 122, 128, 159, 176, 189, 200, 215, 232, 243, 254, 268, 280, 292, 309, 313, 324, 327, 352, 384, 415, 424, 430, 453, 473, 503, 507, 541, 569, 589, 613, 627, 667, 671, 696, 716, 758, 764, 786, 796, 806, 822, 826, 832, 832, 904, 916, 934, 942, 950, 963, 989, 996, 1032, 1053, 1072, 1080, 1093, 1124, 1138, 1149, 1173, 1185, 1187, 1195, 1200, 1204, 1212, 1227, 1231, 1259, 1278, 1304, 1309, 1310, 1313, 1324, 1330, 1380, 1382, 1391, 1405, 1434, 1455, 1462, 1472, 1476, 1480, 1483, 1492, 1492, 1496, 1496, 1508, 1509, 1527, 1620, 1638, 1767, 2192, 3031, 3031, 3035, 3043, 3052, 3063, 3079, 3079, 3081, 3107, 3113, 3114, 3134, 3141, 3142, 3145, 3150, 3172, 3178, 3179, 3213, 3473
Zero-point energy: 10.015 eV
Entropy at 298.15 K (vibrations below 60 cm^-1 counted as 60): 715.8 J/(mol K)
Rotational constants (GHz): 0.223, 0.175, 0.144

C#CN1c2nsc(CO)c2[C@@H]2CC[C@H]21, C10H10N2OS

Frequencies (harmonic, cm-1): 20, 65, 108, 119, 127, 166, 227, 286, 318, 328, 355, 403, 408, 431, 472, 500, 523, 536, 557, 625, 664, 696, 718, 770, 786, 818, 847, 865, 930, 984, 989, 1038, 1044, 1058, 1108, 1128, 1148, 1191, 1204, 1220, 1226, 1236, 1246, 1267, 1308, 1364, 1386, 1413, 1425, 1433, 1492, 1506, 1511, 1535, 1656, 2202, 2989, 3007, 3029, 3089, 3092, 3105, 3156, 3166, 3474, 3830
Zero-point energy: 5.017 eV
Entropy at 298.15 K (vibrations below 60 cm^-1 counted as 60): 464.0 J/(mol K)
Rotational constants (GHz): 0.887, 0.550, 0.351

C#CN1c2ocnc2CC[C@@H]1/C=N/OC(=O)O, C10H9N3O4

Frequencies (harmonic, cm-1): 24, 32, 58, 78, 103, 118, 135, 179, 229, 233, 263, 305, 342, 366, 403, 429, 460, 496, 522, 530, 559, 619, 646, 660, 679, 689, 691, 707, 723, 773, 809, 884, 919, 934, 939, 967, 990, 994, 1049, 1089, 1101, 1124, 1164, 1190, 1217, 1227, 1248, 1285, 1301, 1320, 1338, 1377, 1384, 1400, 1415, 1476, 1485, 1504, 1547, 1704, 1714, 1912, 2202, 3031, 3046, 3052, 3098, 3112, 3148, 3296, 3468, 3645
Zero-point energy: 5.155 eV
Entropy at 298.15 K (vibrations below 60 cm^-1 counted as 60): 515.2 J/(mol K)
Rotational constants (GHz): 1.241, 0.214, 0.191